Calculated positions (Å), relaxed molecules. Atoms in the order of the SMILES, hydrogens last

atom	x (Å)	y (Å)	z (Å)
C1	-1.842	-1.313	-0.192
C2	-0.914	-0.344	-0.157
C3	0.330	-0.539	0.585
C4	1.312	0.357	0.718
C5	2.557	0.070	1.483
F6	3.642	0.266	0.681
F7	2.604	-1.219	1.907
C8	-1.170	0.966	-0.845
N9	-1.805	0.872	-2.046
O10	-0.864	2.036	-0.353
H11	-2.782	-1.179	-0.707
H12	-1.683	-2.248	0.327
H13	0.445	-1.510	1.049
H14	1.237	1.350	0.300
H15	2.682	0.710	2.357
H16	-1.829	-0.001	-2.539
H17	-1.921	1.723	-2.565

SMILES: C=C(/C=C/C(F)F)C(N)=O

atom	x (Å)	y (Å)	z (Å)
C1	-1.059	2.969	-0.791
O2	-1.142	1.609	-0.432
C3	0.089	0.959	-0.614
C4	0.010	-0.427	0.012
C5	-0.243	-0.376	1.516
C6	0.868	0.237	2.330
F7	0.858	1.627	2.214
O8	-1.050	-1.198	-0.487
C9	-1.150	-1.252	-1.900
O10	1.263	-0.993	-0.318
C11	1.458	-2.326	0.118
H12	-0.312	3.487	-0.183
H13	-2.036	3.411	-0.615
H14	-0.797	3.085	-1.848
H15	0.899	1.510	-0.133
H16	0.333	0.861	-1.678
H17	-0.410	-1.397	1.861
H18	-1.168	0.174	1.682
H19	0.741	0.009	3.387
H20	1.848	-0.104	1.998
H21	-1.852	-2.051	-2.123
H22	-1.537	-0.314	-2.300
H23	-0.187	-1.479	-2.359
H24	0.613	-2.958	-0.153
H25	1.610	-2.382	1.199
H26	2.354	-2.681	-0.380

SMILES: COCC(CCF)(OC)OC

atom	x (Å)	y (Å)	z (Å)
O1	2.996	2.503	1.055
C2	2.257	2.115	1.930
C3	0.991	1.389	1.696
C4	0.221	0.999	2.786
C5	-0.975	0.320	2.576
C6	-1.386	0.039	1.279
C7	-0.619	0.423	0.173
C8	-1.055	0.051	-1.218
C9	-0.712	-1.384	-1.543
C10	0.671	-1.709	-2.025
C11	-0.500	-1.791	-2.971
C12	0.572	1.101	0.396
H13	2.502	2.290	2.993
H14	0.555	1.228	3.790
H15	-1.583	0.014	3.415
H16	-2.318	-0.487	1.115
H17	-2.131	0.204	-1.322
H18	-0.565	0.704	-1.942
H19	-1.175	-2.119	-0.897
H20	1.358	-0.885	-2.150
H21	1.124	-2.633	-1.702
H22	-0.834	-2.769	-3.280
H23	-0.589	-1.021	-3.724
H24	1.194	1.420	-0.430

SMILES: O=Cc1cccc(CC2CC2)c1

atom	x (Å)	y (Å)	z (Å)
C1	2.043	2.898	4.801
C2	1.617	2.520	3.411
C3	1.480	1.184	3.040
C4	1.112	0.830	1.747
C5	0.857	1.808	0.781
C6	0.459	1.490	-0.594
C7	-0.305	0.461	-1.010
C8	-1.011	-0.476	-0.154
C9	-1.573	-1.639	-0.540
C10	-1.481	-2.281	-1.856
C11	-2.568	-3.031	-2.323
C12	-2.536	-3.662	-3.557
C13	-1.390	-3.550	-4.324
F14	-1.346	-4.162	-5.519
C15	-0.283	-2.844	-3.892
C16	-0.333	-2.213	-2.655
C17	1.023	3.149	1.150
C18	1.385	3.497	2.443
H19	1.545	3.809	5.130
H20	1.813	2.106	5.511
H21	3.119	3.078	4.841
H22	1.673	0.408	3.769
H23	1.046	-0.215	1.480
H24	0.811	2.184	-1.349
H25	-0.472	0.363	-2.075
H26	-1.157	-0.174	0.876
H27	-2.178	-2.165	0.189
H28	-3.455	-3.111	-1.708
H29	-3.374	-4.235	-3.926
H30	0.601	-2.804	-4.512
H31	0.539	-1.688	-2.293
H32	0.848	3.923	0.415
H33	1.492	4.542	2.704

SMILES: Cc1ccc(/C=C\C=C/c2ccc(F)cc2)cc1

atom	x (Å)	y (Å)	z (Å)
S1	-1.011	1.683	-4.652
C2	-0.604	1.926	-2.939
C3	-1.688	2.472	-2.061
C4	-1.230	1.046	-1.879
C5	-0.433	0.686	-0.699
C6	-0.500	-0.509	-0.097
C7	0.260	-0.939	1.079
C8	0.161	-2.269	1.497
C9	0.858	-2.738	2.603
C10	1.668	-1.862	3.309
Cl11	2.538	-2.427	4.694
C12	1.784	-0.531	2.923
C13	1.083	-0.079	1.817
H14	-0.274	0.583	-4.846
H15	0.400	2.274	-2.744
H16	-2.660	2.626	-2.506
H17	-1.403	3.190	-1.307
H18	-1.901	0.284	-2.250
H19	0.239	1.451	-0.323
H20	-1.176	-1.252	-0.510
H21	-0.472	-2.950	0.944
H22	0.774	-3.768	2.916
H23	2.415	0.138	3.491
H24	1.173	0.961	1.536

SMILES: S[C@H]1C[C@@H]1/C=C/c1ccc(Cl)cc1

atom	x (Å)	y (Å)	z (Å)
C1	0.774	3.021	1.934
N2	1.073	1.693	1.452
C3	2.255	1.048	1.985
C4	0.297	1.093	0.548
N5	0.513	-0.107	0.106
C6	-0.391	-0.514	-0.880
O7	-1.153	0.227	-1.481
C8	-0.320	-1.995	-1.161
C9	-1.308	-2.456	-2.212
N10	-2.678	-2.288	-1.726
H11	1.590	3.706	1.695
H12	0.636	3.010	3.016
H13	-0.138	3.382	1.466
H14	2.319	0.049	1.569
H15	2.188	0.996	3.072
H16	3.145	1.619	1.716
H17	-0.551	1.682	0.203
H18	0.707	-2.216	-1.459
H19	-0.491	-2.519	-0.219
H20	-1.144	-3.516	-2.405
H21	-1.114	-1.915	-3.144
H22	-2.882	-1.298	-1.695
H23	-3.329	-2.703	-2.379

SMILES: CN(C)/C=N/C(=O)CCN

atom	x (Å)	y (Å)	z (Å)
N1	-3.762	-0.268	-0.456
C2	-2.373	-0.220	-0.300
C3	-1.738	0.952	0.105
C4	-0.354	1.033	0.205
C5	0.423	-0.081	-0.104
N6	1.834	-0.087	-0.037
C7	2.628	0.878	0.462
O8	2.310	1.948	0.933
N9	4.026	0.621	0.322
F10	4.288	-0.771	0.237
C11	-0.202	-1.256	-0.512
C12	-1.582	-1.326	-0.613
H13	-4.259	0.388	0.124
H14	-4.152	-1.191	-0.369
H15	-2.333	1.824	0.343
H16	0.117	1.948	0.521
H17	2.299	-0.922	-0.349
H18	4.485	0.906	1.180
H19	0.394	-2.128	-0.753
H20	-2.049	-2.247	-0.939

SMILES: Nc1ccc(NC(=O)NF)cc1

atom	x (Å)	y (Å)	z (Å)
N1	3.204	0.835	-1.313
C2	2.115	1.209	-1.198
C3	0.746	1.664	-0.966
C4	0.427	1.709	0.542
N5	1.236	2.653	1.294
C6	0.564	0.331	1.193
C7	-0.277	-0.722	0.528
C8	0.292	-1.664	-0.329
C9	-0.493	-2.607	-0.983
C10	-1.864	-2.606	-0.775
Cl11	-2.852	-3.774	-1.585
C12	-2.458	-1.683	0.075
C13	-1.659	-0.749	0.722
H14	0.632	2.658	-1.397
H15	0.064	0.990	-1.485
H16	-0.614	2.027	0.624
H17	2.216	2.399	1.240
H18	1.149	3.589	0.921
H19	0.288	0.438	2.241
H20	1.616	0.036	1.164
H21	1.362	-1.659	-0.491
H22	-0.049	-3.336	-1.645
H23	-3.527	-1.703	0.230
H24	-2.119	-0.033	1.392

SMILES: N#CC[C@H](N)Cc1ccc(Cl)cc1